A relaxed molecule, calculated positions (Å). Atoms in the order of the SMILES, hydrogens last

## O=C(O)Cc1ccc(Cl)cc1

atom x y z
O1 2.241 2.306 -0.099
C2 2.133 1.203 0.366
O3 2.989 0.201 0.079
C4 1.030 0.750 1.287
C5 -0.071 0.102 0.485
C6 -1.005 0.891 -0.185
C7 -2.008 0.313 -0.952
C8 -2.071 -1.071 -1.047
Cl9 -3.319 -1.803 -1.998
C10 -1.152 -1.878 -0.392
C11 -0.153 -1.283 0.370
H12 3.625 0.559 -0.553
H13 1.433 0.047 2.014
H14 0.658 1.630 1.805
H15 -0.944 1.969 -0.111
H16 -2.733 0.923 -1.468
H17 -1.221 -2.952 -0.479
H18 0.570 -1.907 0.879